Calculated reaction enthalpies from bond strengths (isolated molecules, 298.15 K, bond dissociation enthalpies in kcal/mol, machine-learned potential, ±0.5 kcal/mol):

CP(C)C(O)CC=O + hydrogen chloride, Cl → O=CCl + CC(O)P(C)C: ΔH 4.3 kcal/mol
  broken: C-C in CP(C)C(O)CC=O 84.8, Cl-H in hydrogen chloride, Cl 103.0
  formed: C-Cl in O=CCl 82.9, C-H in CC(O)P(C)C 100.6